## Heats of reaction (calculated, isolated molecules, 298.15 K, machine-learned potential, ±3 kJ/mol)

reaction,type,reaction enthalpy (kJ/mol),Gibbs energy of reaction (kJ/mol)
O=CCOC(=S)CB(O)O + ClCl -> O=CC(Cl)OC(=S)CB(O)O + Cl,chlorination of a saturated carbon,-98.2,-99.6
O=CCOC(=S)CB(O)O + C -> CB(O)O + CC(=S)OCC=O,exchange of groups with methane,29.8,11.9
O=CCOC(=S)CB(O)O + C#N -> N#CC(O)COC(=S)CB(O)O,addition of hydrogen cyanide to the carbonyl group,-49.9,-3.9
O=CCOC(=S)CB(O)O + OO -> O=C(O)COC(=S)CB(O)O + O,oxidation of the C(=O)-H group with hydrogen peroxide,-370.4,-364.3
O=CCOC(=S)CB(O)O + CO -> COC(O)COC(=S)CB(O)O,addition of methanol to the carbonyl group,-45.9,4.1
O=CCOC(=S)CB(O)O + CN -> CN=CCOC(=S)CB(O)O + O,imine formation with methylamine,-35.1,-28.3
O=CCOC(=S)CB(O)O + [H][H] -> OCCOC(=S)CB(O)O,hydrogenation of the C=O bond,-77.4,-41.0
O=CCOC(=S)CB(O)O + C -> C=O + CCOC(=S)CB(O)O,exchange of groups with methane,35.3,26.9